Enthalpies of homolysis, computed (isolated molecules, 298.15 K, some bonds left out, from a machine-learned potential, ±2 kJ/mol)

O=C(CO)CO:

| bond | radicals formed | enthalpy of homolysis (kJ/mol) |
| --- | --- | --- |
| C-H | O=C([CH]O)CO + [H] | 338 |
| C-C | O=[C]CO + [CH2]O | 351 |
| C-O | [CH2]C(=O)CO + [OH] | 371 |
| O-H | [O]CC(=O)CO + [H] | 451 |

O=C(CO)C[SiH3]:

| bond | radicals formed | enthalpy of homolysis (kJ/mol) |
| --- | --- | --- |
| C-H | O=C([CH]O)C[SiH3] + [H] | 340 |
| C-Si | [CH2]C(=O)CO + [SiH3] | 344 |
| C-C | O=[C]C[SiH3] + [CH2]O | 345 |
| C-C | O=[C]CO + [CH2][SiH3] | 360 |
| C-O | [CH2]C(=O)C[SiH3] + [OH] | 379 |
| Si-H | O=C(CO)C[SiH2] + [H] | 386 |
| C-H | O=C([CH][SiH3])CO + [H] | 396 |
| O-H | [O]CC(=O)C[SiH3] + [H] | 451 |

O=C(CO)Cc1ccc(C(F)(F)F)cc1:

| bond | radicals formed | enthalpy of homolysis (kJ/mol) |
| --- | --- | --- |
| C-C | O=[C]CO + [CH2]c1ccc(C(F)(F)F)cc1 | 308 |
| C-H | O=C([CH]O)Cc1ccc(C(F)(F)F)cc1 + [H] | 337 |
| C-C | O=[C]Cc1ccc(C(F)(F)F)cc1 + [CH2]O | 346 |
| C-H | O=C([CH]c1ccc(C(F)(F)F)cc1)CO + [H] | 350 |
| C-O | [CH2]C(=O)Cc1ccc(C(F)(F)F)cc1 + [OH] | 376 |
| C-C | [CH2]C(=O)CO + FC(F)(F)c1cc[c]cc1 | 404 |
| O-H | [O]CC(=O)Cc1ccc(C(F)(F)F)cc1 + [H] | 448 |
| C-C | O=C(CO)Cc1cc[c]cc1 + F[C](F)F | 462 |
| C-H | O=C(CO)Cc1[c]cc(C(F)(F)F)cc1 + [H] | 474 |
| C-H | O=C(CO)Cc1c[c]c(C(F)(F)F)cc1 + [H] | 478 |
| C-F | O=C(CO)Cc1ccc([C](F)F)cc1 + [F] | 498 |

O=C(COC(F)(F)F)Oc1ccccc1:

| bond | radicals formed | enthalpy of homolysis (kJ/mol) |
| --- | --- | --- |
| C-O | O=[C]COC(F)(F)F + [O]c1ccccc1 | 319 |
| C-O | [CH2]C(=O)Oc1ccccc1 + [O]C(F)(F)F | 376 |
| C-H | O=C([CH]OC(F)(F)F)Oc1ccccc1 + [H] | 388 |
| C-O | [O]C(=O)COC(F)(F)F + [c]1ccccc1 | 429 |
| C-O | [O]CC(=O)Oc1ccccc1 + F[C](F)F | 435 |
| C-H | O=C(COC(F)(F)F)Oc1c[c]ccc1 + [H] | 473 |
| C-H | O=C(COC(F)(F)F)Oc1cc[c]cc1 + [H] | 475 |
| C-H | O=C(COC(F)(F)F)Oc1[c]cccc1 + [H] | 477 |
| C-F | O=C(CO[C](F)F)Oc1ccccc1 + [F] | 536 |